## Bond dissociation enthalpy by substituent, calculated (gas phase, 298.15 K, from a machine-learned potential, ±0.5 kcal/mol)

substituent: molecule, product, bond dissociation enthalpy (kcal/mol)
- hydroxymethyl: C=CC1CN(CO)CCO1, C=C[C]1CN(CO)CCO1 + [H], 82.8
- amino: C=CC1CN(N)CCO1, C=C[C]1CN(N)CCO1 + [H], 82.8
- acetamido: C=CC1CN(NC(C)=O)CCO1, C=C[C]1CN(NC(C)=O)CCO1 + [H], 82.9
- ethynyl: C#CN1CCOC(C=C)C1, C#CN1CCO[C](C=C)C1 + [H], 83.2
- vinyl: C=CC1CN(C=C)CCO1, C=C[C]1CN(C=C)CCO1 + [H], 83.5
- dimethylamino: C=CC1CN(N(C)C)CCO1, C=C[C]1CN(N(C)C)CCO1 + [H], 83.6
- fluoro: C=CC1CN(F)CCO1, C=C[C]1CN(F)CCO1 + [H], 83.6
- carbamoyl: C=CC1CN(C(N)=O)CCO1, C=C[C]1CN(C(N)=O)CCO1 + [H], 83.8

- tert-butyl: C=Cc1ccc(C(C)(C)C)nn1, C=Cc1c[c]c(C(C)(C)C)nn1 + [H], 110.0
- vinyl: C=Cc1ccc(C=C)nn1, C=Cc1[c]cc(C=C)nn1 + [H], 110.2
- cyclopropyl: C=Cc1ccc(C2CC2)nn1, C=Cc1c[c]c(C2CC2)nn1 + [H], 111.0
- H: C=Cc1cccnn1, C=Cc1c[c]cnn1 + [H], 111.2
- hydroxymethyl: C=Cc1ccc(CO)nn1, C=Cc1c[c]c(CO)nn1 + [H], 111.5
- ethynyl: C#Cc1ccc(C=C)nn1, C#Cc1[c]cc(C=C)nn1 + [H], 111.9
- formyl: C=Cc1ccc(C=O)nn1, C=Cc1c[c]c(C=O)nn1 + [H], 113.5
- nitro: C=Cc1ccc([N+](=O)[O-])nn1, C=Cc1c[c]c([N+](=O)[O-])nn1 + [H], 113.8